## Calculated bonds broken and formed (gas phase, 298.15 K, bond dissociation enthalpies in kcal/mol, from a machine-learned potential, ±0.5 kcal/mol)

O=CC1COC(C2CC2)C1 + bromine (BrBr) → O=CC1COC(Br)C1 + bromocyclopropane (BrC1CC1): ΔH -5.2 kcal/mol
  broken: C-C in O=CC1COC(C2CC2)C1 95.4, Br-Br in bromine (BrBr) 46.0
  formed: C-Br in O=CC1COC(Br)C1 69.1, C-Br in bromocyclopropane (BrC1CC1) 77.5

CC(=O)Cc1cncs1 + chlorine (ClCl) → hydrogen chloride (Cl) + CC(=O)C(Cl)c1cncs1: ΔH -25.8 kcal/mol
  broken: H-C in CC(=O)Cc1cncs1 78.8, Cl-Cl in chlorine (ClCl) 57.8
  formed: H-Cl in hydrogen chloride (Cl) 103.0, C-Cl in CC(=O)C(Cl)c1cncs1 59.4

C=CCCCCF + hydrogen peroxide (OO) → C=C(O)CCCCF + water (O): ΔH -69.9 kcal/mol
  broken: C-H in C=CCCCCF 107.5, O-O in hydrogen peroxide (OO) 50.1
  formed: C-O in C=C(O)CCCCF 108.9, H-O in water (O) 118.6

O=[N+]([O-])c1ccc(COCCO)cc1 + hydrogen ([H][H]) → O=[NH+][O-] + OCCOCc1ccccc1: ΔH -5.6 kcal/mol
  broken: N-C in O=[N+]([O-])c1ccc(COCCO)cc1 73.6, H-H in hydrogen ([H][H]) 104.1
  formed: N-H in O=[NH+][O-] 70.4, C-H in OCCOCc1ccccc1 112.9